# Enthalpies of homolysis (computed, gas phase, 298.15 K, some bonds left out, machine-learned potential, ±0.03 eV)

## COC(=O)CNc1cccc(C(=O)OC)c1

bond: radicals formed | enthalpy of homolysis (eV)
C-H: COC(=O)CNc1cc[c]c(C(=O)OC)c1 + [H] (hydrogen atom) | 4.975
C-H: COC(=O)CNc1[c]c(C(=O)OC)ccc1 + [H] (hydrogen atom) | 4.944
C-H: COC(=O)CNc1[c]ccc(C(=O)OC)c1 + [H] (hydrogen atom) | 4.915
C-H: COC(=O)CNc1c[c]cc(C(=O)OC)c1 + [H] (hydrogen atom) | 4.888
C-C: COC(=O)CNc1c[c]ccc1 + CO[C]=O | 4.686
C-O: C[O] (methoxy radical) + COC(=O)c1cccc(NC[C]=O)c1 | 4.425
C-N: COC(=O)C[NH] + COC(=O)c1c[c]ccc1 | 4.409
C-O: COC(=O)CNc1cccc([C]=O)c1 + C[O] (methoxy radical) | 4.349
C-H: [CH2]OC(=O)CNc1cccc(C(=O)OC)c1 + [H] (hydrogen atom) | 4.332
C-H: [CH2]OC(=O)c1cccc(NCC(=O)OC)c1 + [H] (hydrogen atom) | 4.294
N-H: COC(=O)C[N]c1cccc(C(=O)OC)c1 + [H] (hydrogen atom) | 4.025
C-O: COC(=O)CNc1cccc(C([O])=O)c1 + [CH3] (methyl radical) | 3.781
C-C: CO[C]=O + [CH2]Nc1cccc(C(=O)OC)c1 | 3.690
C-H: COC(=O)[CH]Nc1cccc(C(=O)OC)c1 + [H] (hydrogen atom) | 3.456
C-N: [CH2]C(=O)OC + COC(=O)c1cccc([NH])c1 | 3.065

## COC(=O)CNc1cccc(C(C)C)c1

C-H: COC(=O)CNc1cc[c]c(C(C)C)c1 + [H] (hydrogen atom) | 4.901
C-H: COC(=O)CNc1[c]ccc(C(C)C)c1 + [H] (hydrogen atom) | 4.900
C-H: COC(=O)CNc1c[c]cc(C(C)C)c1 + [H] (hydrogen atom) | 4.863
C-H: COC(=O)CNc1[c]c(C(C)C)ccc1 + [H] (hydrogen atom) | 4.856
C-H: [CH2]C(C)c1cccc(NCC(=O)OC)c1 + [H] (hydrogen atom) | 4.402
C-O: C[O] (methoxy radical) + CC(C)c1cccc(NC[C]=O)c1 | 4.368
C-N: COC(=O)C[NH] + CC(C)c1c[c]ccc1 | 4.364
C-C: COC(=O)CNc1c[c]ccc1 + C[CH]C (isopropyl radical) | 4.357
C-H: [CH2]OC(=O)CNc1cccc(C(C)C)c1 + [H] (hydrogen atom) | 4.328
N-H: COC(=O)C[N]c1cccc(C(C)C)c1 + [H] (hydrogen atom) | 3.979
C-H: COC(=O)CNc1cccc([C](C)C)c1 + [H] (hydrogen atom) | 3.769
C-C: CO[C]=O + [CH2]Nc1cccc(C(C)C)c1 | 3.680
C-H: COC(=O)[CH]Nc1cccc(C(C)C)c1 + [H] (hydrogen atom) | 3.415
C-C: C[CH]c1cccc(NCC(=O)OC)c1 + [CH3] (methyl radical) | 3.331
C-N: [CH2]C(=O)OC + CC(C)c1cccc([NH])c1 | 3.003

## COC(=O)CNc1cccc(C(N)=O)c1

C-H: COC(=O)CNc1[c]ccc(C(N)=O)c1 + [H] (hydrogen atom) | 4.917
C-H: COC(=O)CNc1c[c]cc(C(N)=O)c1 + [H] (hydrogen atom) | 4.885
C-H: COC(=O)CNc1[c]c(C(N)=O)ccc1 + [H] (hydrogen atom) | 4.858
C-H: COC(=O)CNc1cc[c]c(C(N)=O)c1 + [H] (hydrogen atom) | 4.854
N-H: COC(=O)CNc1cccc(C([NH])=O)c1 + [H] (hydrogen atom) | 4.789
C-N: COC(=O)C[NH] + NC(=O)c1c[c]ccc1 | 4.419
C-O: C[O] (methoxy radical) + NC(=O)c1cccc(NC[C]=O)c1 | 4.389
C-C: COC(=O)CNc1c[c]ccc1 + N[C]=O | 4.383
C-H: [CH2]OC(=O)CNc1cccc(C(N)=O)c1 + [H] (hydrogen atom) | 4.328
C-N: COC(=O)CNc1cccc([C]=O)c1 + [NH2] (amino radical) | 4.249
N-H: COC(=O)C[N]c1cccc(C(N)=O)c1 + [H] (hydrogen atom) | 4.021
C-C: CO[C]=O + [CH2]Nc1cccc(C(N)=O)c1 | 3.688
C-H: COC(=O)[CH]Nc1cccc(C(N)=O)c1 + [H] (hydrogen atom) | 3.460
C-N: [CH2]C(=O)OC + [NH]c1cccc(C(N)=O)c1 | 3.056